**Vibrations (calculated, isolated molecules, harmonic)**

OCC[C@@H]1CC[C@H](C(F)F)CC1, C9H16F2O

Harmonic vibrations (cm^-1): 36, 57, 62, 110, 167, 212, 224, 268, 278, 306, 347, 403, 415, 436, 462, 517, 529, 569, 640, 774, 798, 866, 882, 918, 925, 951, 983, 1004, 1041, 1058, 1092, 1095, 1111, 1117, 1134, 1138, 1156, 1183, 1214, 1216, 1262, 1274, 1297, 1305, 1331, 1337, 1344, 1356, 1377, 1389, 1396, 1398, 1404, 1415, 1456, 1460, 1478, 1491, 1496, 1500, 1510, 1534, 3005, 3010, 3011, 3020, 3033, 3036, 3038, 3048, 3056, 3066, 3075, 3081, 3096, 3097, 3106, 3860
Zero-point energy: 6.704 eV
Entropy at 298.15 K (vibrations below 60 cm^-1 counted as 60): 457.5 J/(mol K)
Rotational constants (GHz): 2.006, 0.428, 0.402

OCC[C@@H]1CC[C@@H](C(F)F)CC1, C9H16F2O

Harmonic vibrations (cm^-1): 40, 53, 82, 122, 154, 197, 230, 235, 265, 282, 315, 362, 422, 456, 468, 498, 539, 568, 735, 772, 804, 824, 897, 918, 927, 951, 983, 1015, 1037, 1057, 1084, 1094, 1098, 1114, 1138, 1146, 1177, 1194, 1210, 1244, 1265, 1276, 1288, 1316, 1322, 1330, 1348, 1354, 1381, 1388, 1394, 1404, 1412, 1427, 1428, 1456, 1477, 1488, 1495, 1498, 1511, 1534, 3000, 3004, 3010, 3018, 3021, 3028, 3036, 3044, 3047, 3065, 3074, 3078, 3081, 3084, 3098, 3860
Zero-point energy: 6.698 eV
Entropy at 298.15 K (vibrations below 60 cm^-1 counted as 60): 458.3 J/(mol K)
Rotational constants (GHz): 2.080, 0.393, 0.377